## Bonds broken and formed (calculated, gas phase, 298.15 K, bond dissociation enthalpies in kJ/mol, machine-learned potential, ±1.9 kJ/mol)

COC(=O)CN + hydrogen fluoride, F → NCF + methyl formate, COC=O: ΔH 42.6 kJ/mol
  broken: C-C in COC(=O)CN 363.4, F-H in hydrogen fluoride, F 570.3
  formed: C-F in NCF 475.2, C-H in methyl formate, COC=O 415.9

O=[N+]([O-])CC(O)CBr + hydrogen sulfide, S → OC(CS)CBr + O=[NH+][O-]: ΔH 23.3 kJ/mol
  broken: C-N in O=[N+]([O-])CC(O)CBr 255.1, S-H in hydrogen sulfide, S 380.5
  formed: C-S in OC(CS)CBr 317.8, N-H in O=[NH+][O-] 294.5

CC(=O)N=CN + chloromethane, CCl → CCC(=O)N=CN + hydrogen chloride, Cl: ΔH -32.0 kJ/mol
  broken: C-H in CC(=O)N=CN 404.4, C-Cl in chloromethane, CCl 349.7
  formed: C-C in CCC(=O)N=CN 355.0, H-Cl in hydrogen chloride, Cl 431.1

CON1CCC(N)C1 + ammonia, N → NC1CCN(N)C1 + methanol, CO: ΔH -27.8 kJ/mol
  broken: N-O in CON1CCC(N)C1 214.7, N-H in ammonia, N 448.6
  formed: N-N in NC1CCN(N)C1 253.0, O-H in methanol, CO 438.1

CCN(C)C=O + water, O → CCN(C)C(=O)O + hydrogen, [H][H]: ΔH 4.3 kJ/mol
  broken: C-H in CCN(C)C=O 394.3, O-H in water, O 496.4
  formed: C-O in CCN(C)C(=O)O 451.0, H-H in hydrogen, [H][H] 435.4